Enthalpies of isomers (calculated, gas phase, 298.15 K)

**C7H7BrO2 (±0.009 eV)**

isomer: relative enthalpy (eV)
C#CCC(=O)/C=C\[C@H](O)Br: 0.000
C#CCC(=O)/C=C/[C@H](O)Br: 0.036

**C6H7NO2S (±0.009 eV)**

C#C/C=N\OC(=O)CSC: 0.000
C#C/C=N/OC(=O)CSC: 0.016

**C9H9FS (±0.009 eV)**

Fc1ccc(/C=C/CS)cc1: 0.000
Fc1ccc(/C=C\CS)cc1: 0.088

**C5H9NO2S (±0.008 eV)**

C=C[C@H]1N[C@@H]1S(C)(=O)=O: 0.000
C=C[C@H]1N[C@H]1S(C)(=O)=O: 0.077

**C9H11NO2 (±0.02 eV)**

OC/C=N/COc1ccccc1: 0.000
CC(=O)CC/N=C/c1ccco1: 0.122
C=C[C@H](C#N)O/C=C\CC(C)=O: 1.061
COc1ccc(/C=[N+](/C)[O-])cc1: 1.298

**C6H9NO2 (±0.018 eV)**

C=C(/C=C/N)CC(=O)O: 0.000
C=C[C@H](OC=N)C(C)=O: 0.832
C=C[C@H](C=O)OC(C)=N: 0.892
C=C[C@H](OC=N)[C@H]1CO1: 2.085

**C10H13NO2S (±0.03 eV)**

CC(C)(C)c1cc(S)c(C(=O)O)cn1: 0.000
COC(=O)c1cc(C)cc(CSC)n1: 0.656
NS(=O)(=O)c1cccc2c1CCCC2: 0.662
CS(=O)(=O)[C@H]1NCCc2ccccc21: 1.060
O=S(=O)(c1ccncc1)C1CCCC1: 1.382
O=S(=O)(c1ccccc1)[C@H]1CCCN1: 1.416
O=C(C[C@H]1NCCCS1)c1ccco1: 1.680
CO[C@H]1CCSc2ccc(NO)cc21: 2.784

**C10H15N3OS2 (±0.011 eV)**

C1CS[C@H]2CC[C@H](Cc3nnon3)S[C@@H]2C1: 0.000
C1CS[C@H]2CC[C@@H](Cc3nnon3)S[C@H]2C1: 0.120
C1CS[C@H]2CC[C@@H](Cc3nnon3)S[C@@H]2C1: 0.162
C1CS[C@H]2CC[C@H](Cc3nnon3)S[C@H]2C1: 0.303